(AlAs)5 clusters (from a machine-learned potential, ±0.05 eV), computed

isomer,shape,neighbours per atom,relative energy (eV)
A,round,2.8,0.0
B,compact,3.0,0.1
C,compact,3.2,0.4
D,compact,2.8,0.5
E,compact,3.0,0.5
F,round,3.6,0.7

Isomer A (Å):
As (-1.16, 2.71, 1.91); Al (0.60, -1.07, -0.02); As (-1.72, -0.51, -0.27); As (1.08, -0.82, 2.41); As (1.58, 2.51, -0.76); Al (-1.01, 0.31, 1.98); As (2.89, 0.85, 2.56); Al (2.60, 0.46, 0.14); Al (-0.64, 1.73, -0.28); Al (1.23, 2.43, 1.64)

Neighbours:
Al: 3 with 3 As, 2 with 2 As
As: 3 with 3 Al, 2 with 2 Al and 1 As

Isomer B (Å):
10
Al5As5
As      0.775      0.361     -2.575
Al     -1.444      0.398     -1.638
As      1.643      0.273      1.228
Al      0.604     -1.000     -0.563
Al     -0.068      2.001      2.000
Al      1.062      1.753     -0.608
As     -0.164      3.696      0.220
As     -1.728     -1.737     -0.358
As     -2.084      2.160     -0.057
Al     -1.394      0.054      1.210

Neighbours:
Al: 4 with 3 As, 1 with 2 As
As: 3 with 3 Al, 1 with 2 Al and 1 As, 1 with 3 Al and 1 As

Isomer C (Å):
10
Al5As5
Al      0.146      1.472     -1.679
Al      0.853      1.541      0.862
As      0.495     -2.733     -0.162
As      1.494     -0.072      2.510
As     -1.595      0.938      0.388
Al     -1.093     -1.280     -1.117
Al     -0.388     -1.073      1.425
As     -2.026      0.623     -2.163
As      2.414      1.296     -1.019
Al      2.094     -0.867      0.129

Neighbours:
Al: 5 with 3 As
As: 3 with 3 Al, 1 with 4 Al and 1 As, 1 with 2 Al and 1 As

---

(LiBr)3 clusters (±0.5 kcal/mol)

| isomer | shape | neighbours per atom | relative energy (kcal/mol) |
| --- | --- | --- | --- |
| A | flat | 2.0 | 0 |
| B | compact | 2.7 | 8 |
| C | straight | 1.7 | 43 |
| D | flat | 2.7 | 172 |

Isomer A (Å):
atom,x,y,z
Br,1.580,0.342,3.216
Br,5.220,0.557,0.689
Br,2.180,-2.587,-0.064
Li,1.266,-1.437,1.744
Li,3.629,1.009,2.330
Li,4.096,-1.271,-0.221

Neighbours:
Br: 3 with 2 Li
Li: 3 with 2 Br

Isomer B (Å):
Br -0.373 1.921 2.226
Br 1.398 -0.630 -0.074
Br -2.062 0.188 -0.789
Li 0.012 1.588 -0.073
Li -0.313 -1.133 -1.559
Li -0.710 -0.259 1.401

Neighbours:
Br: 2 with 3 Li, 1 with 2 Li
Li: 2 with 3 Br, 1 with 2 Br

Isomer C (Å):
Li (-0.00, 0.02, 0.58); Br (-0.01, -0.01, 2.80); Li (-0.01, -0.01, 5.19); Br (0.03, 0.05, 7.44); Li (-0.01, 0.05, 9.84); Br (0.02, -0.02, 12.06)

Neighbours:
Br: 2 with 2 Li, 1 with 1 Li
Li: 2 with 2 Br, 1 with 1 Br

---

(SiS2)3 clusters (±0.5 kcal/mol)

| isomer | shape | neighbours per atom | relative energy (kcal/mol) |
| --- | --- | --- | --- |
| A | long | 2.2 | 0 |
| B | long | 2.4 | 22 |
| C | long | 2.2 | 32 |
| D | long | 2.2 | 33 |
| E | long | 2.4 | 35 |
| F | flattened | 2.2 | 39 |
| G | compact | 2.7 | 40 |

Isomer A (Å):
9
Si3S6
Si      0.910      0.427      0.658
S      -0.893      0.340     -0.429
S       1.968      1.945      1.189
Si     -0.603     -1.741     -0.103
S      -0.540     -2.936     -1.861
Si     -2.110     -3.918     -0.856
S       1.217     -1.630      0.992
S      -2.196     -2.742      0.890
S      -3.161     -5.441     -1.381

Neighbours:
S: 4 with 2 Si, 2 with 1 Si
Si: 2 with 3 S, 1 with 4 S

Isomer B (Å):
S (0.87, -0.18, -1.07); Si (-1.91, 1.15, 2.10); S (-3.40, 1.44, 3.52); S (-2.30, 1.07, 0.03); Si (-0.82, -0.47, 0.15); S (-1.43, -2.36, -0.55); S (-0.45, -0.36, 2.25); S (-1.83, 2.92, 3.16); Si (0.29, -2.12, -1.85)

Neighbours:
S: 4 with 2 Si, 2 with 1 S and 1 Si
Si: 2 with 4 S, 1 with 2 S

Isomer C (Å):
Si (-0.60, 0.18, -1.60); S (-1.50, -0.27, -3.25); S (0.25, -1.06, -0.13); Si (1.30, 0.23, 3.93); S (3.05, 0.29, 2.70); Si (0.68, 0.85, 0.74); S (2.72, 1.31, 0.92); S (-0.22, 1.04, 2.65); S (-0.19, 2.07, -0.77)

Neighbours:
S: 3 with 2 Si, 2 with 1 S and 1 Si, 1 with 1 Si
Si: 1 with 3 S, 1 with 2 S, 1 with 4 S